**Bond strengths of C#CC=CCC(C)C, calculated (isolated molecules, 298.15 K, ±0.5 kcal/mol)**

{"bond": "C-C", "radicals_formed": "C#CC=C[CH2] + C[CH]C (isopropyl radical)", "bond_dissociation_enthalpy_kcal_per_mol": 70.0}
{"bond": "C-H", "radicals_formed": "C#CC=C[CH]C(C)C + [H] (hydrogen atom)", "bond_dissociation_enthalpy_kcal_per_mol": 81.6}
{"bond": "C-C", "radicals_formed": "C#CC=CC[CH]C + [CH3] (methyl radical)", "bond_dissociation_enthalpy_kcal_per_mol": 89.4}
{"bond": "C-H", "radicals_formed": "C#CC=CC[C](C)C + [H] (hydrogen atom)", "bond_dissociation_enthalpy_kcal_per_mol": 97.2}
{"bond": "C-H", "radicals_formed": "C#C[C]=CCC(C)C + [H] (hydrogen atom)", "bond_dissociation_enthalpy_kcal_per_mol": 102.2}
{"bond": "C-H", "radicals_formed": "C#CC=CCC([CH2])C + [H] (hydrogen atom)", "bond_dissociation_enthalpy_kcal_per_mol": 102.2}
{"bond": "C-C", "radicals_formed": "[CH]=CC#C + [CH2]C(C)C", "bond_dissociation_enthalpy_kcal_per_mol": 104.3}
{"bond": "C-H", "radicals_formed": "C#CC=[C]CC(C)C + [H] (hydrogen atom)", "bond_dissociation_enthalpy_kcal_per_mol": 109.5}
{"bond": "C-H", "radicals_formed": "[C]#CC=CCC(C)C + [H] (hydrogen atom)", "bond_dissociation_enthalpy_kcal_per_mol": 129.6}
{"bond": "C-C", "radicals_formed": "[C]#C + [CH]=CCC(C)C", "bond_dissociation_enthalpy_kcal_per_mol": 139.1}